Vibrations of CC(C)[C@]1([P@](C)C[Si](C)(C)C)CCSc2c1n[nH]c2CO, C15H29N2OPSSi, calculated (isolated molecules, harmonic)

Frequencies (harmonic, cm-1): 20, 29, 41, 53, 67, 71, 98, 113, 117, 142, 152, 160, 163, 166, 174, 186, 200, 210, 216, 218, 219, 227, 234, 258, 266, 286, 290, 303, 318, 324, 338, 342, 361, 406, 412, 436, 443, 518, 535, 582, 601, 609, 640, 667, 673, 676, 692, 701, 706, 713, 728, 752, 767, 783, 790, 812, 853, 856, 861, 879, 890, 908, 911, 932, 937, 961, 975, 980, 1038, 1044, 1061, 1063, 1090, 1106, 1138, 1152, 1163, 1195, 1203, 1210, 1226, 1243, 1285, 1286, 1293, 1296, 1323, 1327, 1358, 1366, 1370, 1388, 1402, 1408, 1410, 1425, 1428, 1457, 1460, 1460, 1461, 1467, 1468, 1469, 1472, 1477, 1480, 1486, 1491, 1500, 1503, 1514, 1514, 1515, 1605, 3019, 3023, 3023, 3024, 3026, 3026, 3030, 3034, 3038, 3057, 3063, 3077, 3079, 3097, 3097, 3104, 3105, 3105, 3107, 3109, 3110, 3111, 3111, 3112, 3113, 3123, 3134, 3672, 3834
Zero-point energy: 11.506 eV
Entropy at 298.15 K (vibrations below 60 cm^-1 counted as 60): 723.0 J/(mol K)
Rotational constants (GHz): 0.359, 0.156, 0.137